**Conformers of CN1CO[C@H](O[C@@]2(/N=N/c3nccs3)NCOc3cncnc32)C1 (computed, gas phase, atoms numbered as in the SMILES, hydrogens last, machine-learned potential, ±0.004 eV)**

conformer: shape | ΔE (eV)
1: O4-C5-O6-C7 85°; C5-O6-C7-N8 75°; O6-C7-N8-N9 148°; N8-N9-C10-N11 179° | 0.000
2: O4-C5-O6-C7 60°; C5-O6-C7-N8 -72°; O6-C7-N8-N9 145°; N8-N9-C10-N11 -178° | 0.055
3: O4-C5-O6-C7 59°; C5-O6-C7-N8 -73°; O6-C7-N8-N9 144°; N8-N9-C10-N11 179° | 0.055
4: O4-C5-O6-C7 60°; C5-O6-C7-N8 -80°; O6-C7-N8-N9 -21°; N8-N9-C10-N11 -174° | 0.125
5: O4-C5-O6-C7 123°; C5-O6-C7-N8 -62°; O6-C7-N8-N9 -20°; N8-N9-C10-N11 -8° | 0.281